Proton affinities (calculated, isolated molecules, 298.15 K, machine-learned potential, ±0.5 kcal/mol):

CP(C)CSC(=O)CP(C)C

| ion formed | atom | proton affinity (kcal/mol) |
| --- | --- | --- |
| CP(C)CC(=O)SC[PH+](C)C | P | 231.3 |
| CP(C)CSC(=O)C[PH+](C)C | P | 227.7 |
| CP(C)CSC(=[OH+])CP(C)C | O | 212.6 |
| CP(C)C[SH+]C(=O)CP(C)C | S | 198.4 |

C=C(C)c1ncccc1S

| ion formed | atom | proton affinity (kcal/mol) |
| --- | --- | --- |
| C=C(C)c1[nH+]cccc1S | N | 226.3 |
| C=C(C)c1ncccc1[SH2+] | S | 189.0 |

COC(=O)CC(O)CC(C)C

| ion formed | atom | proton affinity (kcal/mol) |
| --- | --- | --- |
| COC(=[OH+])CC(O)CC(C)C | O | 210.5 |

NCc1ccc2c(O)c[nH]c2c1

| ion formed | atom | proton affinity (kcal/mol) |
| --- | --- | --- |
| [NH3+]Cc1ccc2c(O)c[nH]c2c1 | N | 225.7 |
| NCc1ccc2c([OH2+])c[nH]c2c1 | O | 185.2 |

NCC#CCS

| ion formed | atom | proton affinity (kcal/mol) |
| --- | --- | --- |
| [NH3+]CC#CCS | N | 215.1 |
| NCC#CC[SH2+] | S | 187.6 |

Oc1nnsn1

| ion formed | atom | proton affinity (kcal/mol) |
| --- | --- | --- |
| Oc1nsn[nH+]1 | N | 197.0 |
| Oc1n[nH+]sn1 | N | 187.6 |
| Oc1nns[nH+]1 | N | 187.6 |
| [OH2+]c1nnsn1 | O | 154.0 |

COC1CCN(N(C)C)CC1

| ion formed | atom | proton affinity (kcal/mol) |
| --- | --- | --- |
| COC1CC[NH+](N(C)C)CC1 | N | 232.7 |
| COC1CCN([NH+](C)C)CC1 | N | 231.7 |

CS(=O)(=O)c1ccc2ccc(C(=O)O)nc2c1

| ion formed | atom | proton affinity (kcal/mol) |
| --- | --- | --- |
| CS(=O)(=O)c1ccc2ccc(C(=O)O)[nH+]c2c1 | N | 217.6 |
| CS(=O)(=O)c1ccc2ccc(C(O)=[OH+])nc2c1 | O | 200.4 |
| CS(=O)(=[OH+])c1ccc2ccc(C(=O)O)nc2c1 | O | 193.7 |

CC(=O)CC(O)(C#N)[Si](C)(C)C

| ion formed | atom | proton affinity (kcal/mol) |
| --- | --- | --- |
| CC(=[OH+])CC(O)(C#N)[Si](C)(C)C | O | 203.0 |
| CC(=O)CC(O)(C#[NH+])[Si](C)(C)C | N | 200.5 |

COC(=O)C(C=O)CP(C)C

| ion formed | atom | proton affinity (kcal/mol) |
| --- | --- | --- |
| COC(=O)C(C=O)C[PH+](C)C | P | 238.0 |
| COC(=[OH+])C(C=O)CP(C)C | O | 211.0 |